Bond dissociation enthalpy by substituent (calculated, isolated molecules, 298.15 K, ±0.5 kcal/mol)

substituent	molecule	product	bond dissociation enthalpy (kcal/mol)
vinyl	C=Cc1cccc(CCCO)c1	C=Cc1cccc([CH]CCO)c1 + [H]	88.7
silyl	OCCCc1cccc([SiH3])c1	OCC[CH]c1cccc([SiH3])c1 + [H]	89.0
trifluoromethyl	OCCCc1cccc(C(F)(F)F)c1	OCC[CH]c1cccc(C(F)(F)F)c1 + [H]	89.2
benzyl	OCCCc1cccc(Cc2ccccc2)c1	OCC[CH]c1cccc(Cc2ccccc2)c1 + [H]	88.9
methoxy	COc1cccc(CCCO)c1	COc1cccc([CH]CCO)c1 + [H]	87.5
aminomethyl	NCc1cccc(CCCO)c1	NCc1cccc([CH]CCO)c1 + [H]	88.7
mercapto	OCCCc1cccc(S)c1	OCC[CH]c1cccc(S)c1 + [H]	87.7
acetoxy	CC(=O)Oc1cccc(CCCO)c1	CC(=O)Oc1cccc([CH]CCO)c1 + [H]	90.8
isopropyl	CC(C)c1cccc(CCCO)c1	CC(C)c1cccc([CH]CCO)c1 + [H]	88.2
fluoro	OCCCc1cccc(F)c1	OCC[CH]c1cccc(F)c1 + [H]	89.0
H	OCCCc1ccccc1	OCC[CH]c1ccccc1 + [H]	88.1
formyl	O=Cc1cccc(CCCO)c1	O=Cc1cccc([CH]CCO)c1 + [H]	89.1
bromo	OCCCc1cccc(Br)c1	OCC[CH]c1cccc(Br)c1 + [H]	88.9
2-furyl	OCCCc1cccc(-c2ccco2)c1	OCC[CH]c1cccc(-c2ccco2)c1 + [H]	88.5

substituent	molecule	product	bond dissociation enthalpy (kcal/mol)
hydroxy	NCN1CC(O)CC1=O	NCN1[CH]C(O)CC1=O + [H]	92.1
bromo	NCN1CC(Br)CC1=O	NCN1[CH]C(Br)CC1=O + [H]	87.2
phenyl	NCN1CC(c2ccccc2)CC1=O	NCN1[CH]C(c2ccccc2)CC1=O + [H]	92.1
dimethylamino	CN(C)C1CC(=O)N(CN)C1	CN(C)C1[CH]N(CN)C(=O)C1 + [H]	93.4
isopropyl	CC(C)C1CC(=O)N(CN)C1	CC(C)C1[CH]N(CN)C(=O)C1 + [H]	92.3
aminomethyl	NCC1CC(=O)N(CN)C1	NCC1[CH]N(CN)C(=O)C1 + [H]	92.8
trifluoromethyl	NCN1CC(C(F)(F)F)CC1=O	NCN1[CH]C(C(F)(F)F)CC1=O + [H]	92.0
hydroxymethyl	NCN1CC(CO)CC1=O	NCN1[CH]C(CO)CC1=O + [H]	93.4
ethynyl	C#CC1CC(=O)N(CN)C1	C#CC1[CH]N(CN)C(=O)C1 + [H]	93.7
methylthio	CSC1CC(=O)N(CN)C1	CSC1[CH]N(CN)C(=O)C1 + [H]	90.5
methoxycarbonyl	COC(=O)C1CC(=O)N(CN)C1	COC(=O)C1[CH]N(CN)C(=O)C1 + [H]	92.0
acetyl	CC(=O)C1CC(=O)N(CN)C1	CC(=O)C1[CH]N(CN)C(=O)C1 + [H]	92.1
methoxy	COC1CC(=O)N(CN)C1	COC1[CH]N(CN)C(=O)C1 + [H]	91.6
acetamido	CC(=O)NC1CC(=O)N(CN)C1	CC(=O)NC1[CH]N(CN)C(=O)C1 + [H]	92.7
benzyl	NCN1CC(Cc2ccccc2)CC1=O	NCN1[CH]C(Cc2ccccc2)CC1=O + [H]	91.3
methyl	CC1CC(=O)N(CN)C1	CC1[CH]N(CN)C(=O)C1 + [H]	92.4
vinyl	C=CC1CC(=O)N(CN)C1	C=CC1[CH]N(CN)C(=O)C1 + [H]	92.7
formyl	NCN1CC(C=O)CC1=O	NCN1[CH]C(C=O)CC1=O + [H]	92.1
carbamoyl	NCN1CC(C(N)=O)CC1=O	NCN1[CH]C(C(N)=O)CC1=O + [H]	92.6
ethyl	CCC1CC(=O)N(CN)C1	CCC1[CH]N(CN)C(=O)C1 + [H]	92.4
chloro	NCN1CC(Cl)CC1=O	NCN1[CH]C(Cl)CC1=O + [H]	89.4
amino	NCN1CC(N)CC1=O	NCN1[CH]C(N)CC1=O + [H]	92.3
carboxy	NCN1CC(C(=O)O)CC1=O	NCN1[CH]C(C(=O)O)CC1=O + [H]	91.8
nitro	NCN1CC([N+](=O)[O-])CC1=O	NCN1[CH]C([N+](=O)[O-])CC1=O + [H]	90.0
fluoro	NCN1CC(F)CC1=O	NCN1[CH]C(F)CC1=O + [H]	91.1
cyano	N#CC1CC(=O)N(CN)C1	N#CC1[CH]N(CN)C(=O)C1 + [H]	93.1
tert-butyl	CC(C)(C)C1CC(=O)N(CN)C1	CC(C)(C)C1[CH]N(CN)C(=O)C1 + [H]	91.4
methylsulfonyl	CS(=O)(=O)C1CC(=O)N(CN)C1	CS(=O)(=O)C1[CH]N(CN)C(=O)C1 + [H]	90.7
H	NCN1CCCC1=O	NCN1[CH]CCC1=O + [H]	92.2
mercapto	NCN1CC(S)CC1=O	NCN1[CH]C(S)CC1=O + [H]	90.8
acetoxy	CC(=O)OC1CC(=O)N(CN)C1	CC(=O)OC1[CH]N(CN)C(=O)C1 + [H]	92.0
cyclopropyl	NCN1CC(C2CC2)CC1=O	NCN1[CH]C(C2CC2)CC1=O + [H]	92.4